**Geometry and vibrations of c1ccc2c3c(ccc2c1)NC3, C11H9N (computed, isolated molecules, Å, at the energy minimum)**

21
c1ccc2c3c(ccc2c1)NC3
C -2.762 1.244 0.327
C -2.858 -0.107 -0.078
C -1.728 -0.858 -0.273
C -0.447 -0.288 -0.069
C 0.781 -0.938 -0.249
C 1.985 -0.332 -0.008
C 2.123 1.001 0.397
C 0.933 1.681 0.554
C -0.340 1.078 0.341
C -1.533 1.819 0.530
N 2.783 -1.502 -0.207
C 1.510 -2.216 -0.609
H -3.662 1.822 0.477
H -3.833 -0.548 -0.235
H -1.801 -1.891 -0.584
H 3.076 1.475 0.581
H 0.948 2.720 0.860
H -1.459 2.853 0.840
H 3.483 -1.440 -0.936
H 1.482 -2.481 -1.666
H 1.318 -3.092 0.007

Harmonic vibrations (cm^-1): 122, 159, 225, 254, 289, 415, 441, 493, 502, 516, 523, 638, 646, 701, 725, 758, 774, 798, 823, 872, 883, 929, 958, 972, 994, 1004, 1028, 1043, 1070, 1127, 1144, 1164, 1171, 1224, 1235, 1281, 1286, 1333, 1380, 1395, 1434, 1479, 1488, 1493, 1565, 1614, 1643, 1687, 3066, 3127, 3172, 3175, 3178, 3193, 3205, 3208, 3522
Zero-point energy: 106.6 kcal/mol
Entropy at 298.15 K (vibrations below 60 cm^-1 counted as 60): 376.6 J/(mol K)
Rotational constants (GHz): 2.112, 0.799, 0.583